Computed effects of one substituent (isolated molecules, 298.15 K, ±2 kJ/mol)

Bond dissociation enthalpy

| substituent | molecule | product | bond dissociation enthalpy (kJ/mol) |
| --- | --- | --- | --- |
| trifluoromethoxy | FC(F)(F)OCOCOCc1ccc(Cl)cc1 | [O]COCOC(F)(F)F + [CH2]c1ccc(Cl)cc1 | 301 |
| fluoro | FCOCOCc1ccc(Cl)cc1 | [O]COCF + [CH2]c1ccc(Cl)cc1 | 302 |
| ethynyl | C#CCOCOCc1ccc(Cl)cc1 | C#CCOC[O] + [CH2]c1ccc(Cl)cc1 | 302 |
| H | COCOCc1ccc(Cl)cc1 | COC[O] + [CH2]c1ccc(Cl)cc1 | 302 |
| cyclobutyl | Clc1ccc(COCOCC2CCC2)cc1 | [CH2]c1ccc(Cl)cc1 + [O]COCC1CCC1 | 302 |
| silyl | [SiH3]COCOCc1ccc(Cl)cc1 | [O]COC[SiH3] + [CH2]c1ccc(Cl)cc1 | 304 |
| phenyl | Clc1ccc(COCOCc2ccccc2)cc1 | [CH2]c1ccc(Cl)cc1 + [O]COCc1ccccc1 | 308 |

Deprotonation enthalpy

| substituent | molecule | product | deprotonation enthalpy (kJ/mol) |
| --- | --- | --- | --- |
| nitro | CSCC(C)C[N+](=O)[O-] | CSCC(C)[CH-][N+](=O)[O-] | 1464 |
| formyl | CSCC(C)CC=O | CSCC(C)[CH-]C=O | 1495 |
| carboxy | CSCC(C)CC(=O)O | CSCC(C)[CH-]C(=O)O | 1517 |
| methylsulfonyl | CSCC(C)CS(C)(=O)=O | CSCC(C)[CH-]S(C)(=O)=O | 1519 |
| methoxycarbonyl | COC(=O)CC(C)CSC | COC(=O)[CH-]C(C)CSC | 1532 |
| carbamoyl | CSCC(C)CC(N)=O | CSCC(C)[CH-]C(N)=O | 1542 |
| cyano | CSCC(C)CC#N | CSCC(C)[CH-]C#N | 1545 |

Proton affinity

| substituent | molecule | product | proton affinity (kJ/mol) |
| --- | --- | --- | --- |
| formyl | CC(C)c1ccc(C=O)nn1 | CC(C)c1ccc(C=O)n[nH+]1 | 920 |
| chloro | CC(C)c1ccc(Cl)nn1 | CC(C)c1ccc(Cl)n[nH+]1 | 926 |
| carbamoyl | CC(C)c1ccc(C(N)=O)nn1 | CC(C)c1ccc(C(N)=O)n[nH+]1 | 927 |
| bromo | CC(C)c1ccc(Br)nn1 | CC(C)c1ccc(Br)n[nH+]1 | 928 |
| hydroxy | CC(C)c1ccc(O)nn1 | CC(C)c1ccc(O)n[nH+]1 | 945 |
| mercapto | CC(C)c1ccc(S)nn1 | CC(C)c1ccc(S)n[nH+]1 | 947 |
| hydroxymethyl | CC(C)c1ccc(CO)nn1 | CC(C)c1ccc(CO)n[nH+]1 | 954 |
| acetamido | CC(=O)Nc1ccc(C(C)C)nn1 | CC(=O)Nc1ccc(C(C)C)[nH+]n1 | 959 |
| methoxy | COc1ccc(C(C)C)nn1 | COc1ccc(C(C)C)[nH+]n1 | 962 |
| aminomethyl | CC(C)c1ccc(CN)nn1 | CC(C)c1ccc(CN)n[nH+]1 | 970 |
| tert-butyl | CC(C)c1ccc(C(C)(C)C)nn1 | CC(C)c1ccc(C(C)(C)C)n[nH+]1 | 970 |
| amino | CC(C)c1ccc(N)nn1 | CC(C)c1ccc(N)n[nH+]1 | 977 |